# Reaction enthalpies from bond strengths, calculated (gas phase, 298.15 K, bond dissociation enthalpies in kJ/mol, ±2 kJ/mol)

CC(=O)CC#N + chlorine, ClCl → chloromethane, CCl + N#CCC(=O)Cl
Broken: C-C in CC(=O)CC#N 364.9, Cl-Cl in chlorine, ClCl 242.0
Formed: C-Cl in chloromethane, CCl 349.7, C-Cl in N#CCC(=O)Cl 347.7
ΔH = 606.9 - 697.4 = -90.5 kJ/mol

NC(=O)CC(=O)C=CO + hydrogen peroxide, OO → O=C(C=CO)CO + NC(=O)O
Broken: C-C in NC(=O)CC(=O)C=CO 342.1, O-O in hydrogen peroxide, OO 209.5
Formed: C-O in O=C(C=CO)CO 374.0, C-O in NC(=O)O 457.1
ΔH = 551.6 - 831.1 = -279.5 kJ/mol

O=C(CO)C1CC1 + chloromethane, CCl → ethanol, CCO + O=C(Cl)C1CC1
Broken: C-C in O=C(CO)C1CC1 350.1, C-Cl in chloromethane, CCl 349.7
Formed: C-C in ethanol, CCO 363.9, C-Cl in O=C(Cl)C1CC1 353.5
ΔH = 699.8 - 717.4 = -17.6 kJ/mol